**Geometry, calculated (isolated molecules, Å, at the energy minimum)**

27
C7H14BrN3O2
O -1.350 2.475 1.577
H 1.435 -1.428 1.772
H -3.604 1.947 0.528
C 1.050 1.041 2.684
H -3.261 0.193 0.441
H 2.165 -1.364 -1.669
C -1.612 1.435 1.026
Br -1.590 -0.947 2.573
C -0.607 0.290 1.028
C 1.219 -0.832 -1.565
H -2.650 1.272 -0.810
H 0.835 0.306 3.465
N 0.700 0.505 1.381
H 2.451 -0.431 0.698
C 1.428 -0.688 0.967
H 1.433 0.246 -1.595
C -2.876 1.191 0.254
O -0.645 -0.441 -0.106
H 0.551 -1.573 -4.580
N 0.919 -0.930 -3.893
N 0.341 -1.271 -2.631
H -0.562 -0.824 -2.516
H 2.113 1.271 2.679
H 0.484 1.946 2.869
H 0.657 0.009 -4.174
C 0.608 -1.169 -0.228
H 0.367 -2.229 -0.173
SMILES: CC(=O)[C@@]1(Br)O[C@@H](CNN)CN1C